# Conformers of FC(F)[C@H]1C=C[C@H](C2CC2)C=C1 (calculated, gas phase, atoms numbered as in the SMILES, hydrogens last, ±0.4 kJ/mol)

conformer: shape | relative energy (kJ/mol)
1: F1-C2-C4-C5 177°; C6-C7-C8-C9 83° | 0.00
2: F1-C2-C4-C5 174°; C6-C7-C8-C9 82° | 5.23
3: F1-C2-C4-C5 59°; C6-C7-C8-C9 -45° | 5.55
4: F1-C2-C4-C5 -68°; C6-C7-C8-C9 -81° | 10.68